## Reaction energies (computed, isolated molecules, 298.15 K, ±0.02 eV)

reaction: type | heat of reaction (eV)
NC(=O)CC(O)CO + C (methane) = CC(O)CC(N)=O + CO (methanol): exchange of groups with methane | 0.323
NC(=O)CC(O)CO + C (methane) = CC(N)=O (acetamide) + CC(O)CO: exchange of groups with methane | 0.267
NC(=O)CC(O)CO + ClCl (chlorine) = NC(=O)CC(O)C(O)Cl + Cl (hydrogen chloride): chlorination of a saturated carbon | -1.416
NC(=O)CC(O)CO = NC(=O)CC=CO + O (water): loss of water | 0.346